## Calculated vibrations of C(=N\[C@]1(OCc2ccccc2)CCOO1)/c1nnsn1, C12H12N4O3S (isolated molecules, harmonic)

Vibrational wavenumbers, cm⁻¹: 22, 31, 42, 62, 65, 76, 86, 138, 146, 193, 223, 274, 297, 315, 329, 380, 412, 412, 450, 497, 524, 561, 583, 607, 627, 628, 680, 702, 714, 740, 765, 779, 820, 836, 850, 864, 864, 879, 893, 938, 966, 977, 991, 996, 1002, 1008, 1019, 1021, 1045, 1047, 1057, 1105, 1117, 1168, 1173, 1192, 1199, 1208, 1241, 1249, 1268, 1284, 1290, 1320, 1338, 1366, 1374, 1388, 1401, 1488, 1489, 1495, 1503, 1514, 1533, 1633, 1653, 1710, 3062, 3078, 3097, 3122, 3133, 3134, 3161, 3168, 3181, 3190, 3199, 3207
Zero-point energy: 149.9 kcal/mol
Entropy at 298.15 K (vibrations below 60 cm^-1 counted as 60): 559.5 J/(mol K)
Rotational constants (GHz): 0.512, 0.243, 0.194